# Computed bonds broken and formed (gas phase, 298.15 K, bond dissociation enthalpies in kJ/mol, ±2 kJ/mol)

CSCC#CCO + hydrogen peroxide, OO -> CSCO + OC#CCO
Broken: C-C in CSCC#CCO 487, O-O in hydrogen peroxide, OO 210
Formed: C-O in CSCO 368, C-O in OC#CCO 510
ΔH = 697 - 878 = -181 kJ/mol